Computed reaction energies (isolated molecules, 298.15 K, from a machine-learned potential, ±2 kJ/mol)

| reaction | type | ΔH (kJ/mol) | ΔG (kJ/mol) |
| --- | --- | --- | --- |
| COCC=CC(F)(F)F + Cl → COCC(Cl)CC(F)(F)F | addition of hydrogen chloride to the C=C bond | -66.9 | -20.4 |
| COCC=CC(F)(F)F + O → COCCC(O)C(F)(F)F | addition of water to the C=C bond | -52.6 | -0.5 |
| COCC=CC(F)(F)F + Br → COCC(Br)CC(F)(F)F | addition of hydrogen bromide to the C=C bond | -74.3 | -27.5 |
| COCC=CC(F)(F)F + ClCl → FC(F)(F)C=CCOCCl + Cl | chlorination of a saturated carbon | -131.9 | -127.6 |
| COCC=CC(F)(F)F + O → COCC(O)CC(F)(F)F | addition of water to the C=C bond | -57.1 | -7.8 |
| COCC=CC(F)(F)F + C=CC=C → COCC1CC=CCC1C(F)(F)F | Diels-Alder reaction with 1,3-butadiene | -173.9 | -108.9 |
| COCC=CC(F)(F)F + Cl → COCCC(Cl)C(F)(F)F | addition of hydrogen chloride to the C=C bond | -60.7 | -13.7 |
| COCC=CC(F)(F)F + BrBr → COCC(Br)C(Br)C(F)(F)F | addition of bromine to the C=C bond | -99.9 | -49.1 |
| COCC=CC(N)=O + O → COCC=CC(=O)O + N | hydrolysis of the C(=O)-N bond | 3.7 | 8.3 |
| COCC=CC(N)=O + C → CC=CCOC + NC=O | exchange of groups with methane | 40.5 | 33.9 |
| COCC=CC(N)=O + C → C=CC(N)=O + CCOC | exchange of groups with methane | 20.9 | 13.2 |
| COCC=CC(N)=O + Br → COCCC(Br)C(N)=O | addition of hydrogen bromide to the C=C bond | -65.0 | -14.6 |
| COCC=CC(N)=O + Br → COCC(Br)CC(N)=O | addition of hydrogen bromide to the C=C bond | -67.9 | -20.3 |
| COCC=CC(N)=O + ClCl → NC(=O)C=CCOCCl + Cl | chlorination of a saturated carbon | -129.8 | -122.6 |
| COCC=CC(N)=O + Cl → COCC(Cl)CC(N)=O | addition of hydrogen chloride to the C=C bond | -60.4 | -9.1 |
| COCC=CC(N)=O + BrBr → COCC(Br)C(Br)C(N)=O | addition of bromine to the C=C bond | -106.6 | -53.2 |
| COCC=CC1CC1 + ClCl → COC(Cl)C=CC1CC1 + Cl | chlorination of a saturated carbon | -144.2 | -141.7 |
| COCC=CC1CC1 + BrBr → COCC(Br)C(Br)C1CC1 | addition of bromine to the C=C bond | -128.0 | -77.4 |
| COCC=CC1CC1 + Cl → COCC(Cl)CC1CC1 | addition of hydrogen chloride to the C=C bond | -69.8 | -22.6 |
| COCC=CC1CC1 + Br → COCC(Br)CC1CC1 | addition of hydrogen bromide to the C=C bond | -78.3 | -33.0 |
| COCC=CC1CC1 + O → COCC(O)CC1CC1 | addition of water to the C=C bond | -53.3 | -5.4 |
| COCC=CC1CC1 + Cl → COCCC(Cl)C1CC1 | addition of hydrogen chloride to the C=C bond | -75.6 | -29.5 |
| COCC=CC1CC1 + C → C=CCOC + CC1CC1 | exchange of groups with methane | 21.3 | 14.0 |
| COCC=CC1CC1 + [H][H] → CCCC=CCOC | opening of the three-membered ring with hydrogen | -152.3 | -119.8 |
| COCC=CCC#N + [H][H] → COCCCCC#N | hydrogenation of the C=C bond | -126.2 | -88.2 |
| COCC=CCC#N + Cl → COCCC(Cl)CC#N | addition of hydrogen chloride to the C=C bond | -64.9 | -18.2 |
| COCC=CCC#N + O → COCC=CCC(N)=O | addition of water to the C≡N bond | -75.5 | -26.1 |
| COCC=CCC#N + C → CC=CCC#N + COC | exchange of groups with methane | 19.3 | 12.6 |
| COCC=CCC#N + O → COCCC(O)CC#N | addition of water to the C=C bond | -56.6 | -5.9 |
| COCC=CCC#N + C=CC=C → COCC1CC=CCC1CC#N | Diels-Alder reaction with 1,3-butadiene | -175.1 | -111.1 |
| COCC=CCC#N + Cl → COCC(Cl)CCC#N | addition of hydrogen chloride to the C=C bond | -68.6 | -23.1 |
| COCC=CCC#N + ClCl → COC(Cl)C=CCC#N + Cl | chlorination of a saturated carbon | -136.0 | -133.5 |
| COCC=CCF + ClCl → COC(Cl)C=CCF + Cl | chlorination of a saturated carbon | -138.9 | -137.0 |
| COCC=CCF + C → C=CCF + CCOC | exchange of groups with methane | 16.5 | 9.0 |
| COCC=CCF + Cl → COCCC(Cl)CF | addition of hydrogen chloride to the C=C bond | -71.5 | -25.6 |
| COCC=CCF + O → COCC(O)CCF | addition of water to the C=C bond | -58.6 | -10.9 |
| COCC=CCF + BrBr → COCC(Br)C(Br)CF | addition of bromine to the C=C bond | -124.9 | -75.3 |
| COCC=CCF + Br → COCCC(Br)CF | addition of hydrogen bromide to the C=C bond | -80.4 | -34.0 |
| COCC=CCF + C=CC=C → COCC1CC=CCC1CF | Diels-Alder reaction with 1,3-butadiene | -173.4 | -109.6 |
| COCC=CCF + C → C=CCOC + CCF | exchange of groups with methane | 14.6 | 7.1 |
| COCC=CCl + BrBr → COCC(Br)C(Cl)Br | addition of bromine to the C=C bond | -106.4 | -57.4 |
| COCC=CCl + Cl → COCCC(Cl)Cl | addition of hydrogen chloride to the C=C bond | -55.9 | -10.9 |
| COCC=CCl + O → COCCC(O)Cl | addition of water to the C=C bond | -74.8 | -24.5 |
| COCC=CCl + Cl → COCC(Cl)CCl | addition of hydrogen chloride to the C=C bond | -68.1 | -22.7 |
| COCC=CCl + C → C=CCl + CCOC | exchange of groups with methane | 14.1 | 6.8 |
| COCC=CCl + Br → COCCC(Cl)Br | addition of hydrogen bromide to the C=C bond | -69.1 | -23.5 |
| COCC=CCl + O → COCC(O)CCl | addition of water to the C=C bond | -57.6 | -9.3 |
| COCC=CCl + C=CC=C → COCC1CC=CCC1Cl | Diels-Alder reaction with 1,3-butadiene | -183.7 | -120.7 |
| COCC=CF + Cl → COCC(Cl)CF | addition of hydrogen chloride to the C=C bond | -64.3 | -19.6 |
| COCC=CF + [H][H] → COCCCF | hydrogenation of the C=C bond | -129.8 | -93.6 |
| COCC=CF + C=CC=C → COCC1CC=CCC1F | Diels-Alder reaction with 1,3-butadiene | -185.4 | -123.2 |
| COCC=CF + Br → COCC(Br)CF | addition of hydrogen bromide to the C=C bond | -72.7 | -27.7 |
| COCC=CF + C → C=CF + CCOC | exchange of groups with methane | 10.3 | 3.1 |
| COCC=CF + Br → COCCC(F)Br | addition of hydrogen bromide to the C=C bond | -80.7 | -34.9 |
| COCC=CF + C → CC=CF + COC | exchange of groups with methane | 14.6 | 8.0 |
| COCC=CF + O → COCC(O)CF | addition of water to the C=C bond | -52.4 | -4.8 |
| COCC=CN(C)C + Cl → COCCC(Cl)N(C)C | addition of hydrogen chloride to the C=C bond | -72.0 | -26.1 |
| COCC=CN(C)C + [H][H] → COCCCN(C)C | hydrogenation of the C=C bond | -102.0 | -64.8 |
| COCC=CN(C)C + Br → COCCC(Br)N(C)C | addition of hydrogen bromide to the C=C bond | -85.6 | -39.8 |
| COCC=CN(C)C + ClCl → COCC=CN(C)CCl + Cl | chlorination of a saturated carbon | -140.2 | -137.3 |
| COCC=CN(C)C + C → C=CN(C)C + CCOC | exchange of groups with methane | 14.1 | 6.4 |
| COCC=CN(C)C + Cl → COCC(Cl)CN(C)C | addition of hydrogen chloride to the C=C bond | -41.5 | 4.2 |
| COCC=CN(C)C + Br → COCC(Br)CN(C)C | addition of hydrogen bromide to the C=C bond | -50.3 | -4.5 |
| COCC=CN(C)C + ClCl → COC(Cl)C=CN(C)C + Cl | chlorination of a saturated carbon | -145.8 | -143.7 |